Computed torsional profiles (isolated molecules, the rest relaxed at each angle, atoms numbered as in the SMILES, hydrogens last, from a machine-learned potential, ±0.004 eV)

O[C@@H]1O[C@@H]1C(F)(F)F:

O3-C4-C5-F6 angle (degrees)  energy (eV)
0                            0.112
30                           0.113
60                           0.020
90                           0.011
120                          0.109
150                          0.113
180                          0.018
210                          0.012
240                          0.113
270                          0.110
300                          0.019
330                          0.012

C[S@@](=O)C[N+](=O)[O-]:

C1-S2-C4-N5 angle (degrees)  energy (eV)
0                            0.093
30                           0.046
60                           0.000
90                           0.015
120                          0.095
150                          0.098
180                          0.053
210                          0.117
240                          0.188
270                          0.073
300                          0.017
330                          0.042

N#CCc1cccc(C(F)(F)F)c1:

C2-C3-C4-C5 angle (degrees)  energy (eV)
0                            0.000
30                           0.007
60                           0.025
90                           0.036
120                          0.034
150                          0.022
180                          0.016
210                          0.022
240                          0.034
270                          0.036
300                          0.025
330                          0.007

N/C=N/CF:

C2-N3-C4-F5 angle (degrees)  energy (eV)
0                            0.000
30                           0.044
60                           0.119
90                           0.095
120                          0.079
150                          0.126
180                          0.181
210                          0.126
240                          0.079
270                          0.095
300                          0.119
330                          0.044

FC(F)(F)c1ccc(C2C=C2)cc1:

F1-C2-C5-C6 angle (degrees)  energy (eV)
0                            0.001
30                           0.000
60                           0.001
90                           0.000
120                          0.001
150                          0.000
180                          0.001
210                          0.000
240                          0.001
270                          0.000
300                          0.001
330                          0.000